Computed isomers of C14H18N2O6S2 (gas phase, 298.15 K, ±4 kJ/mol)

isomer	ΔH relative to the lowest isomer listed (kJ/mol)
COC(=O)Oc1ccc(C(=O)N[C@@H]2CCCSC2)c(S(N)(=O)=O)c1	0.0
CS(=O)(=O)/C=C/[C@@H]1O[C@@H]2[C@@H](SC[C@H]2NO)[C@@H]1CC(=O)c1cnoc1	455.0